## Reaction energies, computed (gas phase, 298.15 K, machine-learned potential, ±3 kJ/mol)

reaction,heat of reaction (kJ/mol)
C=C(C)CC(N)(C#N)N(C)C + BrBr (bromine) -> CN(C)C(N)(C#N)CC(C)(Br)CBr,-103
FCc1cnn[nH]1 + ClCl (chlorine) -> FCc1[nH]nnc1Cl + Cl (hydrogen chloride),-111
CC#CCCOS(C)(=O)=O + [H][H] (hydrogen) -> CC=CCCOS(C)(=O)=O,-163
O=C(OCCl)c1cccc(Br)c1 + ClCl (chlorine) -> O=C(OCCl)c1cc(Br)ccc1Cl + Cl (hydrogen chloride),-91
O=C(O)c1ccc(Cc2ccccc2)cc1 + O[N+](=O)[O-] (nitric acid) -> O=C(O)c1ccc(Cc2cccc([N+](=O)[O-])c2)cc1 + O (water),-128
CC(C)c1ccncc1C1CC1 + ClCl (chlorine) -> CC(C)c1ccncc1C1(Cl)CC1 + Cl (hydrogen chloride),-124
CCC=Cc1cccc(CC)c1 + Br (hydrogen bromide) -> CCc1cccc(CC(Br)CC)c1,-67
O=C(O)COC(=O)CBr + Cl (hydrogen chloride) -> O=C(O)COC(=O)CCl + Br (hydrogen bromide),10
CC(=O)CCC(CN)C(N)=O + C#N (hydrogen cyanide) -> CC(O)(C#N)CCC(CN)C(N)=O,-48
C#CCOC(C)=S + ClCl (chlorine) -> C#CC(Cl)OC(C)=S + Cl (hydrogen chloride),-108
N#CC(CC(F)(F)F)c1ccc(Cl)cc1 + ClCl (chlorine) -> N#CC(Cl)(CC(F)(F)F)c1ccc(Cl)cc1 + Cl (hydrogen chloride),-92